## Calculated enthalpies of isomers of C5H10O4S (gas phase, 298.15 K, ±0.009 eV)

isomer                          ΔH relative to the lowest isomer listed (eV)
CS(=O)(=O)[C@@H](O)C[C@H]1CO1   0.000
CS(=O)(=O)[C@@H](O)C[C@@H]1CO1  0.042